A distorted molecule, calculated positions (Å), displacements from the relaxed shape (Å), forces (eV/Å, ±0.009) and work on the way back, half of force times distance (eV). Atoms in the order of the SMILES, hydrogens last

C[C@H](CF)OC(=O)Cc1ccncc1

C1: at (-1.854, 0.997, -2.098); moved by (-0.006, 0.031, 0.025); force (-1.756, 0.800, 2.057); work (-0.043)
C2: at (-0.832, 1.771, -1.298); moved by (0.005, 0.060, -0.014); force (-0.724, -2.544, 1.901); work (0.091)
C3: at (-0.165, 2.835, -2.036); moved by (0.021, -0.024, -0.019); force (-0.564, 3.191, -0.097); work (0.043)
F4: at (0.310, 2.406, -3.287); moved by (-0.025, -0.019, -0.062); force (-0.019, 0.298, 1.254); work (0.041)
O5: at (0.134, 0.771, -0.841); moved by (-0.027, 0.027, 0.055); force (0.123, -1.291, -1.924); work (0.072)
C6: at (0.857, 1.003, 0.228); moved by (0.002, -0.018, 0.010); force (-0.134, -0.036, 0.588); work (-0.003)
O7: at (0.702, 2.001, 0.874); moved by (-0.028, -0.030, 0.012); force (0.454, 0.798, 0.901); work (0.013)
C8: at (1.796, -0.140, 0.591); moved by (0.019, -0.018, 0.020); force (-0.996, -0.799, -1.589); work (0.018)
C9: at (1.035, -1.289, 1.236); moved by (0.049, -0.048, 0.036); force (1.373, 1.604, -7.665); work (0.143)
C10: at (0.879, -1.311, 2.473); moved by (0.098, -0.025, -0.102); force (-2.554, -0.277, 12.068); work (0.737)
C11: at (-0.001, -2.303, 3.145); moved by (-0.022, 0.015, 0.035); force (2.472, 0.390, -5.887); work (0.127)
N12: at (-0.470, -3.294, 2.396); moved by (0.066, -0.006, 0.016); force (-1.393, -0.485, 0.467); work (0.041)
C13: at (-0.361, -3.275, 1.050); moved by (-0.026, -0.041, -0.011); force (2.189, 2.928, 0.406); work (0.091)
C14: at (0.402, -2.220, 0.443); moved by (-0.005, 0.024, 0.013); force (-1.686, -3.211, -1.092); work (0.041)
H15: at (-2.681, 1.645, -2.432); moved by (-0.038, 0.004, 0.000); force (0.292, -0.224, 0.349); work (0.006)
H16: at (-2.242, 0.103, -1.597); moved by (0.043, -0.051, -0.050); force (-0.082, 0.641, 0.549); work (0.032)
H17: at (-1.445, 0.589, -2.916); moved by (-0.072, 0.032, 0.095); force (1.791, -1.095, -3.292); work (0.238)
H18: at (-1.281, 2.039, -0.332); moved by (0.008, -0.077, 0.045); force (0.037, 1.077, -0.622); work (0.055)
H19: at (-0.977, 3.635, -2.230); moved by (-0.045, 0.009, -0.002); force (1.305, -1.103, 0.079); work (0.034)
H20: at (0.604, 3.343, -1.366); moved by (-0.021, 0.059, 0.065); force (-0.463, -0.857, -1.380); work (0.065)
H21: at (2.275, -0.500, -0.327); moved by (0.010, -0.026, 0.008); force (-0.050, 0.142, 0.181); work (0.001)
H22: at (2.521, 0.214, 1.255); moved by (0.000, -0.044, -0.011); force (1.062, 0.692, 0.965); work (0.021)
H23: at (1.269, -0.561, 3.236); moved by (0.065, -0.032, 0.015); force (-0.177, -0.735, -1.550); work (0.006)
H24: at (-0.191, -2.351, 4.138); moved by (-0.044, 0.021, -0.040); force (-0.331, 0.125, 2.858); work (0.049)
H25: at (-0.834, -4.042, 0.478); moved by (-0.045, -0.015, -0.002); force (-0.145, -0.382, -0.141); work (-0.006)
H26: at (0.515, -2.259, -0.651); moved by (-0.013, -0.004, -0.006); force (-0.029, 0.353, 0.620); work (0.002)

Sum of the work: 1.916 eV. Energy above the relaxed shape: 1.829 eV